Effects of one substituent, computed (gas phase, 298.15 K, ±0.02 eV):

**Bond dissociation enthalpy**

substituent: molecule; product; bond dissociation enthalpy (eV)
- methylthio: CSCCCO[N+](=O)[O-]; [CH2]CSC + [CH2]O[N+](=O)[O-]; 3.886
- tert-butyl: CC(C)(C)CCCO[N+](=O)[O-]; [CH2]CC(C)(C)C + [CH2]O[N+](=O)[O-]; 3.898
- chloro: O=[N+]([O-])OCCCCl; [CH2]O[N+](=O)[O-] + [CH2]CCl; 3.903
- H: CCCO[N+](=O)[O-]; [CH2]C + [CH2]O[N+](=O)[O-]; 3.907
- carboxy: O=C(O)CCCO[N+](=O)[O-]; [CH2]CC(=O)O + [CH2]O[N+](=O)[O-]; 3.943
- hydroxy: O=[N+]([O-])OCCCO; [CH2]O[N+](=O)[O-] + [CH2]CO; 3.953
- acetoxy: CC(=O)OCCCO[N+](=O)[O-]; [CH2]COC(C)=O + [CH2]O[N+](=O)[O-]; 3.965
- methoxy: COCCCO[N+](=O)[O-]; [CH2]COC + [CH2]O[N+](=O)[O-]; 3.980

**Oxime formation with NO**

substituent: molecule; product; reaction enthalpy (eV)
- trifluoromethoxy: CCC(=O)C(O)OC(F)(F)F; CCC(=NO)C(O)OC(F)(F)F + O; -0.464
- allyl: C=CCC(O)C(=O)CC; C=CCC(O)C(CC)=NO + O; -0.395
- isopropenyl: C=C(C)C(O)C(=O)CC; C=C(C)C(O)C(CC)=NO + O; -0.392
- 4-aminophenyl: CCC(=O)C(O)c1ccc(N)cc1; CCC(=NO)C(O)c1ccc(N)cc1 + O; -0.392
- H: CCC(=O)CO; CCC(CO)=NO + O; -0.371
- mercapto: CCC(=O)C(O)S; CCC(=NO)C(O)S + O; -0.366
- trimethylsilyl: CCC(=O)C(O)[Si](C)(C)C; CCC(=NO)C(O)[Si](C)(C)C + O; -0.324